## Computed isomers of C10H12N6O2S2 (isolated molecules, 298.15 K, from a machine-learned potential, ±4 kJ/mol)

isomer,relative enthalpy (kJ/mol)
Cc1nc(O)c(C[C@H](Cc2nnsn2)C(N)=O)c(S)n1,0.0
O=C(N[C@H]1CNCN1)c1nnsc1[C@@H](O)c1cncs1,159.5